# Conformers, calculated (gas phase, atoms numbered as in the SMILES, hydrogens last, ±0.004 eV)

## C=C[C@H](OC/C=C\CCO)c1cccs1

| conformer | shape | ΔE (eV) |
| --- | --- | --- |
| 1 | C1-C2-C3-O4 -126°; C2-C3-O4-C5 167°; C3-O4-C5-C6 -75°; O4-C5-C6-C7 114°; C6-C7-C8-C9 -134° | 0.000 |
| 2 | C1-C2-C3-O4 -125°; C2-C3-O4-C5 169°; C3-O4-C5-C6 -76°; O4-C5-C6-C7 111°; C6-C7-C8-C9 -121° | 0.042 |
| 3 | C1-C2-C3-O4 -121°; C2-C3-O4-C5 167°; C3-O4-C5-C6 -166°; O4-C5-C6-C7 56°; C6-C7-C8-C9 -98° | 0.069 |
| 4 | C1-C2-C3-O4 1°; C2-C3-O4-C5 171°; C3-O4-C5-C6 -179°; O4-C5-C6-C7 -133°; C6-C7-C8-C9 -89° | 0.081 |
| 5 | C1-C2-C3-O4 -120°; C2-C3-O4-C5 71°; C3-O4-C5-C6 65°; O4-C5-C6-C7 57°; C6-C7-C8-C9 -106° | 0.082 |

## C=C[C@H](OC/C=C\CCl)B(O)O

| conformer | shape | ΔE (eV) |
| --- | --- | --- |
| 1 | C1-C2-C3-O4 -131°; C2-C3-O4-C5 71°; C3-O4-C5-C6 77°; O4-C5-C6-C7 -113°; C6-C7-C8-Cl9 123°; hydrogen bond O12-H···O4 2.09 Å | 0.000 |
| 2 | C1-C2-C3-O4 -136°; C2-C3-O4-C5 71°; C3-O4-C5-C6 76°; O4-C5-C6-C7 -112°; C6-C7-C8-Cl9 123°; hydrogen bond O12-H···O4 2.14 Å | 0.029 |
| 3 | C1-C2-C3-O4 11°; C2-C3-O4-C5 80°; C3-O4-C5-C6 -172°; O4-C5-C6-C7 -95°; C6-C7-C8-Cl9 -112°; hydrogen bond O12-H···O4 2.11 Å | 0.058 |

## C=C[C@H](OC/C=C/CCl)C(=O)O

| conformer | shape | ΔE (eV) |
| --- | --- | --- |
| 1 | C1-C2-C3-O4 -131°; C2-C3-O4-C5 163°; C3-O4-C5-C6 70°; O4-C5-C6-C7 -119°; C6-C7-C8-Cl9 -118° | 0.000 |
| 2 | C1-C2-C3-O4 4°; C2-C3-O4-C5 87°; C3-O4-C5-C6 -173°; O4-C5-C6-C7 -120°; C6-C7-C8-Cl9 -118°; hydrogen bond O12-H···O4 1.90 Å | 0.013 |
| 3 | C1-C2-C3-O4 -125°; C2-C3-O4-C5 179°; C3-O4-C5-C6 91°; O4-C5-C6-C7 -119°; C6-C7-C8-Cl9 -109° | 0.025 |
| 4 | C1-C2-C3-O4 4°; C2-C3-O4-C5 86°; C3-O4-C5-C6 -178°; O4-C5-C6-C7 122°; C6-C7-C8-Cl9 1°; hydrogen bond O12-H···O4 1.90 Å | 0.028 |
| 5 | C1-C2-C3-O4 -120°; C2-C3-O4-C5 79°; C3-O4-C5-C6 80°; O4-C5-C6-C7 7°; C6-C7-C8-Cl9 -1°; hydrogen bond O12-H···O4 1.87 Å | 0.031 |

## C=C[C@H](OC/C=C/CCl)c1ccc(N)cc1

| conformer | shape | ΔE (eV) |
| --- | --- | --- |
| 1 | C1-C2-C3-O4 -121°; C2-C3-O4-C5 163°; C3-O4-C5-C6 -80°; O4-C5-C6-C7 -7°; C6-C7-C8-Cl9 -115° | 0.000 |
| 2 | C1-C2-C3-O4 2°; C2-C3-O4-C5 173°; C3-O4-C5-C6 -178°; O4-C5-C6-C7 -124°; C6-C7-C8-Cl9 -119° | 0.014 |
| 3 | C1-C2-C3-O4 -120°; C2-C3-O4-C5 79°; C3-O4-C5-C6 80°; O4-C5-C6-C7 7°; C6-C7-C8-Cl9 113° | 0.016 |
| 4 | C1-C2-C3-O4 0°; C2-C3-O4-C5 170°; C3-O4-C5-C6 179°; O4-C5-C6-C7 -2°; C6-C7-C8-Cl9 0° | 0.017 |
| 5 | C1-C2-C3-O4 -124°; C2-C3-O4-C5 170°; C3-O4-C5-C6 173°; O4-C5-C6-C7 0°; C6-C7-C8-Cl9 -116° | 0.024 |

## C=C[C@H](OC/C=C\CCl)c1ccc(N)cc1

| conformer | shape | ΔE (eV) |
| --- | --- | --- |
| 1 | C1-C2-C3-O4 3°; C2-C3-O4-C5 178°; C3-O4-C5-C6 -66°; O4-C5-C6-C7 131°; C6-C7-C8-Cl9 -134° | 0.000 |
| 2 | C1-C2-C3-O4 2°; C2-C3-O4-C5 167°; C3-O4-C5-C6 172°; O4-C5-C6-C7 -83°; C6-C7-C8-Cl9 -114° | 0.069 |
| 3 | C1-C2-C3-O4 3°; C2-C3-O4-C5 171°; C3-O4-C5-C6 -180°; O4-C5-C6-C7 -125°; C6-C7-C8-Cl9 -100° | 0.090 |
| 4 | C1-C2-C3-O4 -122°; C2-C3-O4-C5 169°; C3-O4-C5-C6 169°; O4-C5-C6-C7 -11°; C6-C7-C8-Cl9 -106° | 0.108 |
| 5 | C1-C2-C3-O4 -120°; C2-C3-O4-C5 172°; C3-O4-C5-C6 -67°; O4-C5-C6-C7 -47°; C6-C7-C8-Cl9 -138° | 0.122 |

## C=C[C@H](OC/C=C\CCl)c1ccncc1

| conformer | shape | ΔE (eV) |
| --- | --- | --- |
| 1 | C1-C2-C3-O4 -125°; C2-C3-O4-C5 167°; C3-O4-C5-C6 -76°; O4-C5-C6-C7 110°; C6-C7-C8-Cl9 -121° | 0.000 |
| 2 | C1-C2-C3-O4 -122°; C2-C3-O4-C5 69°; C3-O4-C5-C6 72°; O4-C5-C6-C7 18°; C6-C7-C8-Cl9 -117° | 0.037 |
| 3 | C1-C2-C3-O4 -126°; C2-C3-O4-C5 167°; C3-O4-C5-C6 174°; O4-C5-C6-C7 -122°; C6-C7-C8-Cl9 -100° | 0.088 |
| 4 | C1-C2-C3-O4 0°; C2-C3-O4-C5 168°; C3-O4-C5-C6 174°; O4-C5-C6-C7 110°; C6-C7-C8-Cl9 112° | 0.094 |
| 5 | C1-C2-C3-O4 132°; C2-C3-O4-C5 166°; C3-O4-C5-C6 178°; O4-C5-C6-C7 134°; C6-C7-C8-Cl9 -122° | 0.100 |